Computed bond dissociation enthalpies of CC(=O)Oc1coc(-c2ccccc2)n1 (isolated molecules, 298.15 K, from a machine-learned potential, ±0.6 kcal/mol)

| bond | radicals formed | bond dissociation enthalpy (kcal/mol) |
| --- | --- | --- |
| C-O | acetyl radical (C[C]=O) + [O]c1coc(-c2ccccc2)n1 | 70.8 |
| C-C | methyl radical ([CH3]) + O=[C]Oc1coc(-c2ccccc2)n1 | 96.1 |
| C-H | [CH2]C(=O)Oc1coc(-c2ccccc2)n1 + hydrogen atom ([H]) | 98.1 |
| C-O | CC([O])=O + [c]1coc(-c2ccccc2)n1 | 106.5 |
| C-H | CC(=O)Oc1coc(-c2c[c]ccc2)n1 + hydrogen atom ([H]) | 112.9 |
| C-H | CC(=O)Oc1coc(-c2cc[c]cc2)n1 + hydrogen atom ([H]) | 113.0 |
| C-H | CC(=O)Oc1coc(-c2[c]cccc2)n1 + hydrogen atom ([H]) | 113.9 |
| C-H | CC(=O)Oc1[c]oc(-c2ccccc2)n1 + hydrogen atom ([H]) | 122.9 |
| C-C | CC(=O)Oc1co[c]n1 + phenyl radical ([c]1ccccc1) | 128.7 |